**Conformers, calculated (isolated molecules, atoms numbered as in the SMILES, hydrogens last, machine-learned potential, ±0.004 eV)**

**COCCC(=O)C(=O)CCCO**

conformer,shape,ΔE (eV)
1,C1-O2-C3-C4 -70°; O2-C3-C4-C5 -38°; C3-C4-C5-O6 127°; C4-C5-C7-O8 -36°; C5-C7-C9-C10 -154°; hydrogen bond O12-H···O2 1.97 Å,0.000
2,C1-O2-C3-C4 175°; O2-C3-C4-C5 -42°; C3-C4-C5-O6 139°; C4-C5-C7-O8 -35°; C5-C7-C9-C10 109°; hydrogen bond O12-H···O6 2.03 Å,0.005
3,C1-O2-C3-C4 175°; O2-C3-C4-C5 -44°; C3-C4-C5-O6 132°; C4-C5-C7-O8 -26°; C5-C7-C9-C10 -70°,0.096
4,C1-O2-C3-C4 -173°; O2-C3-C4-C5 70°; C3-C4-C5-O6 24°; C4-C5-C7-O8 -2°; C5-C7-C9-C10 177°,0.101
5,C1-O2-C3-C4 179°; O2-C3-C4-C5 -179°; C3-C4-C5-O6 -2°; C4-C5-C7-O8 5°; C5-C7-C9-C10 180°,0.104

**O=C(Oc1nnsn1)c1ccncn1**

conformer,shape,ΔE (eV)
1,O1-C2-O3-C4 4°; C2-O3-C4-N5 83°; O1-C2-C9-C10 0°,0.000
2,O1-C2-O3-C4 3°; C2-O3-C4-N5 84°; O1-C2-C9-C10 -176°,0.051
3,O1-C2-O3-C4 -147°; C2-O3-C4-N5 35°; O1-C2-C9-C10 21°,0.059
4,O1-C2-O3-C4 145°; C2-O3-C4-N5 145°; O1-C2-C9-C10 -20°,0.076